# Bond lengths and angles (computed, gas phase, atoms numbered as in the SMILES, hydrogens last)

## CC(C)(C)CSSCOc1ccccc1

bond	length (Å)
C1-C2	1.527
C2-C3	1.526
C2-C4	1.528
C2-C5	1.532
C5-S6	1.828
S6-S7	2.031
S7-C8	1.818
C8-O9	1.404
O9-C10	1.368
C10:C11	1.395
C11:C12	1.386
C12:C13	1.393
C13:C14	1.387
C14:C15	1.394
C15:C10	1.391

angle	value (degrees)
C1-C2-C3	110.1
C1-C2-C4	109.4
C1-C2-C5	110.6
C3-C2-C4	109.2
C3-C2-C5	110.6
C4-C2-C5	106.8
C2-C5-S6	112.5
C5-S6-S7	101.8
S6-S7-C8	101.5
S7-C8-O9	115.2
C8-O9-C10	119.1
O9-C10-C11	114.8
O9-C10-C15	124.9
C11-C10-C15	120.3

## CC(C)(C)CSSCS(C)(=O)=O

bond	length (Å)
C1-C2	1.525
C2-C3	1.529
C2-C4	1.525
C2-C5	1.532
C5-S6	1.819
S6-S7	2.032
S7-C8	1.806
C8-S9	1.787
S9-C10	1.765
S9=O11	1.434
S9=O12	1.435

angle	value (degrees)
C1-C2-C3	109.2
C1-C2-C4	109.7
C1-C2-C5	111.3
C3-C2-C4	109.5
C3-C2-C5	106.4
C4-C2-C5	110.7
C2-C5-S6	116.7
C5-S6-S7	106.0
S6-S7-C8	104.4
S7-C8-S9	115.2
C8-S9-C10	103.8
C8-S9-O11	106.6
C8-S9-O12	109.0
C10-S9-O11	108.5

## CC(C)(C)CSSCc1ccc(Cl)cc1

bond	length (Å)
C1-C2	1.528
C2-C3	1.527
C2-C4	1.529
C2-C5	1.533
C5-S6	1.828
S6-S7	2.029
S7-C8	1.832
C8-C9	1.494
C9:C10	1.396
C10:C11	1.387
C11:C12	1.391
C12-Cl13	1.732
C12:C14	1.387
C14:C15	1.392
C15:C9	1.393

angle	value (degrees)
C1-C2-C3	110.0
C1-C2-C4	109.0
C1-C2-C5	110.8
C3-C2-C4	109.4
C3-C2-C5	110.8
C4-C2-C5	106.7
C2-C5-S6	112.3
C5-S6-S7	102.3
S6-S7-C8	103.1
S7-C8-C9	112.9
C8-C9-C10	120.7
C8-C9-C15	120.3
C10-C9-C15	118.8
C9-C10-C11	121.0

## CC(C)(C)CSSCc1ccc([N+](=O)[O-])cc1

bond	length (Å)
C1-C2	1.528
C2-C3	1.529
C2-C4	1.527
C2-C5	1.533
C5-S6	1.828
S6-S7	2.029
S7-C8	1.831
C8-C9	1.493
C9:C10	1.398
C10:C11	1.385
C11:C12	1.389
C12-N13	1.468
N13=O14	1.222
N13-O15	1.223
C12:C16	1.385
C16:C17	1.390
C17:C9	1.394

angle	value (degrees)
C1-C2-C3	109.0
C1-C2-C4	110.0
C1-C2-C5	110.8
C3-C2-C4	109.3
C3-C2-C5	106.8
C4-C2-C5	110.8
C2-C5-S6	112.1
C5-S6-S7	102.4
S6-S7-C8	103.2
S7-C8-C9	112.4
C8-C9-C10	120.5
C8-C9-C17	120.1
C10-C9-C17	119.3
C9-C10-C11	120.8

## CC(C)CSSCC(=O)O

bond	length (Å)
C1-C2	1.522
C2-C3	1.525
C2-C4	1.522
C4-S5	1.821
S5-S6	2.030
S6-C7	1.801
C7-C8	1.509
C8=O9	1.201
C8-O10	1.348

angle	value (degrees)
C1-C2-C3	111.1
C1-C2-C4	112.0
C3-C2-C4	108.8
C2-C4-S5	115.4
C4-S5-S6	104.9
S5-S6-C7	103.6
S6-C7-C8	115.2
C7-C8-O9	127.1
C7-C8-O10	109.9
O9-C8-O10	123.0

## CC(C)CSSCC(N)=O

bond	length (Å)
C1-C2	1.526
C2-C3	1.522
C2-C4	1.523
C4-S5	1.816
S5-S6	2.036
S6-C7	1.813
C7-C8	1.520
C8-N9	1.356
C8=O10	1.215

angle	value (degrees)
C1-C2-C3	110.9
C1-C2-C4	108.7
C3-C2-C4	112.4
C2-C4-S5	116.4
C4-S5-S6	103.4
S5-S6-C7	102.9
S6-C7-C8	115.5
C7-C8-N9	116.0
C7-C8-O10	120.4
N9-C8-O10	123.5